Calculated reaction enthalpies from bond strengths (isolated molecules, 298.15 K, bond dissociation enthalpies in kJ/mol, ±2 kJ/mol)

C#CC1CCCC(OC)O1 + bromine, BrBr -> COC1CCCC(Br)O1 + bromoacetylene, C#CBr
Broken: C-C in C#CC1CCCC(OC)O1 504.8, Br-Br in bromine, BrBr 192.5
Formed: C-Br in COC1CCCC(Br)O1 294.7, C-Br in bromoacetylene, C#CBr 398.6
ΔH = 697.3 - 693.3 = 4.0 kJ/mol

CC(=O)NCC1CCC1 + ammonia, N -> aminomethylcyclobutane, NCC1CCC1 + acetamide, CC(N)=O
Broken: C-N in CC(=O)NCC1CCC1 397.1, N-H in ammonia, N 448.6
Formed: C-N in aminomethylcyclobutane, NCC1CCC1 354.1, N-H in acetamide, CC(N)=O 466.9
ΔH = 845.7 - 821.0 = 24.7 kJ/mol